# Geometry and vibrations, computed (gas phase, Å, at the energy minimum)

## CN[C@]1(C)C[C@@H](CCC(=O)OC)C[C@H]1NCc1cncc(Cl)n1, C16H25ClN4O2

Vibrational wavenumbers, cm⁻¹: 11, 16, 23, 32, 37, 46, 72, 83, 112, 132, 145, 153, 169, 177, 195, 210, 229, 243, 265, 269, 296, 305, 314, 356, 371, 396, 418, 420, 435, 440, 458, 478, 503, 540, 553, 557, 576, 627, 642, 689, 723, 731, 754, 778, 819, 835, 859, 876, 891, 900, 925, 934, 948, 955, 963, 989, 1014, 1024, 1030, 1044, 1052, 1078, 1099, 1123, 1125, 1131, 1145, 1162, 1166, 1174, 1178, 1185, 1194, 1199, 1208, 1217, 1221, 1247, 1257, 1266, 1280, 1289, 1295, 1302, 1325, 1348, 1364, 1364, 1372, 1381, 1407, 1418, 1421, 1428, 1454, 1461, 1478, 1479, 1483, 1483, 1490, 1496, 1496, 1501, 1501, 1505, 1508, 1512, 1528, 1536, 1568, 1608, 1790, 2964, 2979, 2995, 3026, 3033, 3033, 3040, 3043, 3064, 3070, 3076, 3082, 3091, 3094, 3103, 3107, 3120, 3130, 3134, 3145, 3178, 3184, 3204, 3505, 3524
Zero-point energy: 1071.9 kJ/mol
Entropy at 298.15 K (vibrations below 60 cm^-1 counted as 60): 675.5 J/(mol K)
Rotational constants (GHz): 0.346, 0.139, 0.123

48
CN[C@]1(C)C[C@@H](CCC(=O)OC)C[C@H]1NCc1cncc(Cl)n1
H -0.707 -2.970 -2.387
C -3.019 -0.399 2.356
H -2.069 -1.969 -1.199
H 3.030 1.891 -1.541
C 1.637 -0.556 -1.491
H -0.281 -1.523 -3.301
H 2.005 2.970 2.444
C 1.976 1.957 -1.818
H 2.520 -0.893 -0.950
H -0.613 -0.407 0.277
H -3.046 0.551 -0.125
H 2.124 4.110 -1.934
H -0.485 0.828 -2.484
H 2.034 -1.510 1.017
N 0.736 -2.535 -0.265
C -2.418 -2.191 3.609
Cl -1.650 -4.538 2.520
O 0.344 3.741 0.605
H -3.330 0.636 2.317
C 2.571 3.769 1.972
H 0.460 3.509 -1.913
C -2.826 -1.124 1.184
N -2.048 -0.957 -1.166
H 1.890 -0.573 -2.553
C 0.424 -1.493 -1.248
C -2.216 -2.907 2.429
C 1.123 -2.105 1.068
C 0.071 -2.220 -2.541
H 2.122 4.723 2.235
C -0.703 -0.515 -0.813
C 1.195 0.862 -1.112
N -2.824 -0.927 3.567
H 1.318 0.989 -0.029
H 0.370 -1.515 1.606
H 1.340 -2.988 1.665
H 1.916 1.802 -2.899
H -4.027 -0.841 -0.553
C 1.456 3.363 -1.503
C 1.365 3.598 -0.021
N -2.419 -2.400 1.233
C -3.041 -0.538 -0.196
C -0.305 0.831 -1.404
H -0.059 -3.161 -0.189
H 3.610 3.736 2.278
H 0.957 -2.737 -2.909
H -0.848 1.669 -0.965
O 2.582 3.599 0.551
H -2.242 -2.644 4.574

## CN[C@]1(C)CC[C@H]([N+](=O)[O-])C[C@@H]1C=O, C9H16N2O3

Vibrational wavenumbers, cm⁻¹: 13, 66, 94, 122, 149, 168, 194, 201, 223, 246, 271, 277, 323, 338, 363, 370, 423, 459, 499, 542, 568, 679, 716, 747, 781, 809, 844, 873, 902, 931, 946, 972, 977, 1017, 1038, 1051, 1097, 1111, 1123, 1137, 1156, 1184, 1191, 1218, 1260, 1268, 1306, 1316, 1327, 1341, 1377, 1384, 1387, 1395, 1406, 1414, 1433, 1461, 1483, 1484, 1500, 1503, 1511, 1513, 1518, 1536, 1610, 1776, 2914, 2990, 2994, 3032, 3037, 3047, 3059, 3077, 3092, 3096, 3107, 3119, 3125, 3126, 3135, 3538
Zero-point energy: 672.3 kJ/mol
Entropy at 298.15 K (vibrations below 60 cm^-1 counted as 60): 487.5 J/(mol K)
Rotational constants (GHz): 1.109, 0.467, 0.408

30
CN[C@]1(C)CC[C@H]([N+](=O)[O-])C[C@@H]1C=O
H 1.256 -0.976 2.196
N -0.952 0.797 -1.035
C 1.130 0.856 1.052
N 0.369 0.473 3.360
H -1.487 0.123 1.460
O 1.550 1.758 -2.197
C 0.551 -0.167 2.013
H 0.596 -0.410 -2.974
C 0.226 -1.084 -2.204
H 2.002 -0.616 -0.241
H 0.124 -2.160 0.211
H -2.844 1.387 -1.638
O -0.390 1.426 3.430
H -2.843 0.025 -0.534
C -0.029 -0.333 -0.894
H -1.166 -1.444 2.216
H -0.692 -1.548 -2.563
H -1.516 -1.746 -0.222
C -0.578 -1.325 0.140
H -2.426 -0.221 -2.235
C 1.297 0.221 -0.337
O 0.992 -0.002 4.298
H 2.094 1.212 1.422
C -0.780 -0.703 1.516
C -2.325 0.465 -1.386
H 0.446 1.700 0.983
H 0.958 -1.880 -2.056
H 3.006 1.518 -0.841
C 1.999 1.238 -1.204
H -0.567 1.418 -1.735

## CN[C@]1(C)CC[C@@H]([N+](=O)[O-])C[C@@H]1C=O, C9H16N2O3

Vibrational wavenumbers, cm⁻¹: 38, 63, 72, 96, 132, 154, 186, 206, 230, 274, 299, 315, 344, 347, 374, 411, 425, 465, 542, 558, 576, 638, 675, 711, 753, 783, 813, 867, 879, 895, 942, 946, 985, 1012, 1018, 1057, 1078, 1102, 1121, 1152, 1162, 1184, 1194, 1210, 1217, 1267, 1300, 1314, 1343, 1352, 1365, 1380, 1387, 1400, 1409, 1410, 1429, 1459, 1473, 1484, 1493, 1498, 1510, 1512, 1519, 1536, 1603, 1770, 2973, 2988, 3032, 3043, 3047, 3049, 3058, 3085, 3091, 3101, 3114, 3118, 3120, 3132, 3137, 3539
Zero-point energy: 671.9 kJ/mol
Entropy at 298.15 K (vibrations below 60 cm^-1 counted as 60): 489.5 J/(mol K)
Rotational constants (GHz): 0.976, 0.560, 0.447

30
CN[C@]1(C)CC[C@@H]([N+](=O)[O-])C[C@@H]1C=O
H -0.366 1.362 -2.640
H -1.813 0.362 -2.809
H 2.001 -1.108 -0.038
O 0.722 -3.330 0.083
H 1.485 1.379 -0.864
H -0.869 1.469 1.087
H -2.586 -1.344 -0.552
N 1.366 1.079 2.506
H 0.673 -0.666 -1.664
C -0.728 0.332 -2.733
H -1.235 -2.903 0.061
C 1.450 -0.817 0.859
H 1.850 -1.434 1.660
C 1.050 1.562 0.121
H 2.833 0.825 1.089
H -0.347 -0.077 -3.666
H -0.534 -1.041 1.646
O 1.665 2.220 2.819
C -0.201 -2.565 0.231
H -2.797 0.386 -0.797
C -0.442 1.275 0.098
C -0.768 -0.176 -0.296
H 1.251 2.599 0.377
H -2.609 -0.238 0.835
O 0.781 0.288 3.230
N -0.330 -0.549 -1.646
C -0.036 -1.129 0.677
C 1.759 0.645 1.107
H -0.945 1.958 -0.588
C -2.281 -0.362 -0.196

## CN[C@]1(C)CC[C@H]2[C@H](O1)[C@H](C)[C@@H]2P(C)C, C12H24NOP

Vibrational wavenumbers, cm⁻¹: 40, 55, 77, 89, 126, 151, 172, 183, 192, 201, 210, 213, 223, 237, 263, 281, 290, 320, 359, 368, 376, 432, 477, 494, 544, 557, 608, 667, 687, 716, 728, 754, 768, 819, 830, 856, 865, 893, 906, 924, 940, 956, 963, 1003, 1007, 1015, 1052, 1067, 1104, 1113, 1120, 1147, 1157, 1158, 1171, 1182, 1220, 1242, 1250, 1256, 1266, 1276, 1293, 1312, 1319, 1328, 1345, 1375, 1383, 1411, 1416, 1424, 1446, 1458, 1465, 1468, 1476, 1479, 1480, 1490, 1492, 1494, 1502, 1503, 1510, 1517, 1536, 2963, 3014, 3014, 3019, 3022, 3022, 3038, 3043, 3047, 3056, 3071, 3076, 3096, 3103, 3107, 3108, 3111, 3122, 3122, 3128, 3129, 3141, 3144, 3556
Zero-point energy: 913.9 kJ/mol
Entropy at 298.15 K (vibrations below 60 cm^-1 counted as 60): 550.1 J/(mol K)
Rotational constants (GHz): 1.098, 0.296, 0.272

39
CN[C@]1(C)CC[C@H]2[C@H](O1)[C@H](C)[C@@H]2P(C)C
C -1.062 -3.671 -0.011
H -1.885 3.167 1.050
C 0.352 -2.916 -2.610
H -2.669 0.699 0.091
C 2.093 0.033 1.781
H -2.220 -1.541 0.921
H 1.253 -0.136 2.452
C -0.984 3.773 0.953
H -0.236 -4.317 -0.300
H 0.590 -0.302 -1.321
C -0.506 0.402 0.363
H 2.676 -0.885 1.736
C -0.861 -2.274 -0.563
H 0.560 2.021 -0.678
H 0.361 -3.986 -2.412
H -1.759 0.423 -1.389
H 2.715 0.813 2.221
C 0.537 1.551 0.312
N -0.826 -2.307 -2.009
C -2.038 -1.363 -0.140
H 1.826 4.844 1.620
C 0.563 -0.477 -0.236
H 1.295 -2.496 -2.247
H -1.128 4.684 1.533
H -2.916 -1.709 -0.686
C 1.814 3.925 1.035
C -1.823 0.154 -0.331
H -1.096 -3.633 1.076
H 2.515 0.603 -0.248
H 1.707 4.177 -0.021
H 0.296 -2.783 -3.688
P 0.452 2.836 1.618
H -1.992 -4.088 -0.392
O 0.404 -1.844 0.020
H -0.962 -1.380 -2.384
C 1.645 0.425 0.385
H -0.845 4.037 -0.097
H 2.769 3.422 1.184
H -0.613 0.118 1.414

## CN[C@]1(C)CC[C@H]2[C@H](O1)[C@@H](C)[C@H]2P(C)C, C12H24NOP

Vibrational wavenumbers, cm⁻¹: 54, 67, 86, 98, 127, 163, 179, 195, 199, 213, 216, 220, 227, 242, 255, 279, 295, 325, 332, 386, 423, 441, 450, 534, 542, 557, 568, 656, 695, 713, 726, 731, 773, 797, 829, 848, 880, 886, 902, 921, 931, 952, 967, 1001, 1015, 1050, 1067, 1076, 1105, 1118, 1123, 1133, 1155, 1159, 1174, 1190, 1215, 1218, 1244, 1254, 1267, 1284, 1299, 1314, 1323, 1331, 1346, 1375, 1381, 1410, 1411, 1418, 1456, 1458, 1467, 1468, 1476, 1478, 1483, 1490, 1492, 1504, 1504, 1507, 1511, 1518, 1537, 2973, 3014, 3020, 3021, 3023, 3028, 3029, 3040, 3045, 3056, 3058, 3075, 3095, 3102, 3106, 3106, 3108, 3109, 3128, 3129, 3133, 3140, 3145, 3551
Zero-point energy: 914.6 kJ/mol
Entropy at 298.15 K (vibrations below 60 cm^-1 counted as 60): 543.8 J/(mol K)
Rotational constants (GHz): 0.948, 0.342, 0.307

39
CN[C@]1(C)CC[C@H]2[C@H](O1)[C@@H](C)[C@H]2P(C)C
H 1.511 0.833 3.406
H 0.505 2.104 2.714
C -2.876 2.032 -0.502
C 0.968 -0.359 -0.586
H -0.740 0.329 0.488
C -0.263 0.245 -2.552
H 0.453 -4.439 1.107
H -1.470 2.468 -3.605
H 0.499 -3.478 -0.370
H -0.973 -0.039 -3.329
C 1.228 -2.388 3.161
C 0.112 -0.968 -1.672
N -2.218 1.114 -1.422
C 0.206 0.742 0.110
C -0.874 2.672 -2.718
H 2.105 1.227 1.002
H -3.839 1.608 -0.225
H 0.146 2.913 -3.009
H -0.158 0.486 2.938
H 0.829 -3.284 3.635
H -2.299 2.229 0.406
H 0.647 0.590 -3.048
C 1.201 0.676 1.270
C 1.420 -0.827 0.831
H -0.777 -1.444 -1.247
H 1.844 0.102 -1.051
H 0.621 -1.716 -2.282
H 1.953 -3.612 0.640
C 0.740 1.041 2.664
H -3.065 2.983 -0.996
O -0.043 1.870 -0.680
H 2.293 -2.534 2.969
H 1.102 -1.557 3.853
H 2.450 -1.185 0.897
C 0.863 -3.537 0.654
C -0.868 1.460 -1.810
H -1.289 3.533 -2.200
H -2.245 0.177 -1.046
P 0.300 -2.070 1.607

## CN[C@]1(C)CC[C@H]2[C@H](O1)[C@@H](C)[C@@H]2P(C)C, C12H24NOP

Vibrational wavenumbers, cm⁻¹: 36, 53, 70, 89, 118, 150, 179, 186, 191, 198, 213, 216, 220, 229, 254, 278, 289, 334, 345, 361, 395, 435, 446, 506, 528, 545, 554, 627, 677, 688, 727, 763, 791, 816, 833, 872, 880, 899, 904, 930, 945, 953, 963, 1005, 1012, 1039, 1065, 1086, 1104, 1112, 1143, 1149, 1154, 1165, 1173, 1185, 1209, 1225, 1235, 1246, 1257, 1281, 1296, 1312, 1316, 1328, 1343, 1375, 1384, 1407, 1414, 1418, 1450, 1457, 1465, 1466, 1467, 1476, 1479, 1482, 1491, 1499, 1501, 1504, 1508, 1515, 1535, 3001, 3004, 3009, 3020, 3021, 3023, 3030, 3032, 3041, 3045, 3056, 3076, 3091, 3093, 3105, 3107, 3108, 3109, 3122, 3125, 3125, 3133, 3140, 3548
Zero-point energy: 912.7 kJ/mol
Entropy at 298.15 K (vibrations below 60 cm^-1 counted as 60): 552.7 J/(mol K)
Rotational constants (GHz): 1.048, 0.300, 0.262

39
CN[C@]1(C)CC[C@H]2[C@H](O1)[C@@H](C)[C@@H]2P(C)C
H 4.138 0.983 1.838
C 1.077 1.282 0.449
H 2.127 2.410 1.968
N -2.965 -0.005 -0.113
H -2.313 -1.832 -1.832
C 4.104 -0.104 1.782
O -1.140 1.222 -0.927
H 0.944 -0.281 -1.454
H 1.269 -0.598 1.574
P 3.304 -0.622 0.210
H -3.572 -0.792 -0.296
H 0.618 3.145 1.429
C 1.105 2.195 1.653
H -2.154 0.967 -3.299
C -2.848 0.828 -2.472
H 1.585 1.727 -0.409
H 0.001 -2.597 -1.112
H -0.930 -1.972 0.257
C -0.251 0.661 0.009
H -4.492 1.496 -0.346
H 2.784 -2.661 1.487
C -1.492 -1.128 -1.674
H 5.130 -0.471 1.801
C -3.733 1.139 0.357
C -2.119 0.232 -1.278
H 4.225 -2.859 0.470
C 1.561 -0.210 0.591
C 3.223 -2.434 0.514
H -4.229 0.870 1.287
H 3.574 -0.489 2.655
H 2.623 -2.905 -0.263
H -3.267 1.798 -2.215
H -0.805 0.384 0.913
H -3.653 0.166 -2.792
H -1.005 -0.991 -2.641
C -0.455 -1.701 -0.687
C 0.498 -0.548 -0.489
H -3.049 1.960 0.561
H 0.583 1.736 2.493